## Geometry (calculated, isolated molecules, Å, at the energy minimum)

### CS[C@H]1CC[C@@H](O)C1, C6H12OS

20
C6H12OS
H -0.835 2.778 0.132
H 0.795 0.526 -1.976
O -1.575 1.455 1.423
S 0.282 -1.206 1.290
C -0.716 1.715 0.324
H 2.006 -0.286 -0.079
H 1.404 2.052 0.062
H 0.161 -3.549 1.094
C -1.072 0.866 -0.920
C 0.169 0.019 -1.237
H -1.362 1.487 -1.766
H -0.074 -0.961 -1.643
H 0.982 1.484 1.681
H 1.438 -2.910 0.049
C 0.416 -2.759 0.392
H -0.269 -2.802 -0.450
H -1.928 0.240 -0.673
C 0.956 -0.036 0.072
H -1.530 0.510 1.603
C 0.753 1.377 0.622

Rotational constants (GHz): 2.719, 1.311, 1.158

### CS(=O)(=O)[C@H](N)C(=O)OCC(N)=O, C5H10N2O5S

23
C5H10N2O5S
H 0.574 -0.425 1.728
H 2.022 1.137 -2.399
C 0.296 0.474 -1.591
O -1.452 0.919 3.780
C -0.672 0.747 -0.459
H -1.978 1.809 1.359
O 1.971 -1.393 -2.339
S 1.005 -1.190 -1.299
C -0.933 1.759 1.649
H 1.808 1.583 -0.828
C -0.321 -2.329 -1.519
H -0.275 0.390 -2.514
O -1.785 0.290 -0.430
N 0.040 -0.290 2.571
O 1.430 -1.236 0.077
C -0.801 0.741 2.769
N 1.342 1.440 -1.713
O -0.113 1.485 0.501
H -1.106 -2.105 -0.803
H -0.682 -2.252 -2.540
H 0.108 -3.312 -1.339
H -0.603 2.721 2.025
H 0.124 -0.960 3.314

Rotational constants (GHz): 1.320, 0.456, 0.419

### CC(=O)N[SiH2]OCOC(C)=O, C5H11NO4Si

22
C5H11NO4Si
N 0.252 -0.422 1.372
C 1.234 -0.421 -1.782
O 1.080 -1.184 3.291
H -1.676 0.065 3.378
O 0.488 0.515 -2.554
H 2.483 -1.708 0.802
H 1.986 -0.795 -2.471
O 1.837 0.232 -0.719
H -0.749 2.790 -2.936
Si 1.900 -0.359 0.823
C 0.087 -0.874 2.644
H 2.716 0.607 1.558
C -1.311 -0.945 3.193
O -1.198 0.383 -1.067
H 0.567 -1.220 -1.455
H -1.434 1.532 -3.951
H -2.354 2.124 -2.541
H -0.539 -0.159 0.802
H -1.301 -1.499 4.125
C -0.718 0.860 -2.066
H -1.983 -1.419 2.480
C -1.368 1.895 -2.928

Rotational constants (GHz): 1.662, 0.525, 0.417